Bonds broken and formed, calculated (isolated molecules, 298.15 K, bond dissociation enthalpies in kJ/mol, ±2 kJ/mol)

O=C(O)N=CC=Cc1ccc(Cl)cc1 + hydrogen ([H][H]) → C=Cc1ccc(Cl)cc1 + C=NC(=O)O
Broken: C-C in O=C(O)N=CC=Cc1ccc(Cl)cc1 457.5, H-H in hydrogen ([H][H]) 435.4
Formed: C-H in C=Cc1ccc(Cl)cc1 464.3, C-H in C=NC(=O)O 413.2
ΔH = 892.9 - 877.5 = 15.4 kJ/mol